## Interaction energies (calculated, isolated molecules, molecules kept rigid in the shapes that they have in contact, zero with the same shapes far apart, machine-learned potential, ±0.004 eV)

### COCCBBr and N#Cc1ccccc1, B···C

distance (Å),energy (eV)
2.87,-0.189
3.07,-0.257
3.27,-0.273
3.47,-0.262
3.67,-0.237
3.97,-0.193
4.27,-0.151
4.77,-0.098
5.27,-0.063
6.27,-0.030
7.27,-0.016
9.27,-0.007

### C/N=C/[SiH3] and CSC, Si···S

distance (Å),energy (eV)
3.23,-0.126
3.43,-0.184
3.63,-0.199
3.83,-0.190
4.03,-0.170
4.33,-0.134
4.63,-0.102
5.13,-0.062
5.63,-0.037
6.63,-0.014
7.63,-0.007
9.63,-0.003

### CBr and NC(N)=O, Br···H

distance (Å),energy (eV)
2.25,-0.101
2.45,-0.228
2.65,-0.256
2.85,-0.240
3.05,-0.210
3.35,-0.162
3.65,-0.122
4.15,-0.076
4.65,-0.050
5.65,-0.024
6.65,-0.013
8.65,-0.006

### NC(=O)NC=O and CO, O···H

distance (Å),energy (eV)
1.52,-0.177
1.72,-0.395
1.92,-0.443
2.12,-0.416
2.32,-0.361
2.62,-0.271
2.92,-0.195
3.42,-0.110
3.92,-0.064
4.92,-0.025
5.92,-0.011
7.92,-0.004

### CCC#[N+][O-] and C#C, N···C

distance (Å),energy (eV)
2.77,-0.070
2.97,-0.158
3.17,-0.177
3.37,-0.167
3.57,-0.147
3.87,-0.115
4.17,-0.088
4.67,-0.056
5.17,-0.037
6.17,-0.018
7.17,-0.010
9.17,-0.004

### CC#CC(C)C and Br, C···Br

distance (Å),energy (eV)
3.20,-0.099
3.40,-0.201
3.60,-0.224
3.80,-0.210
4.00,-0.183
4.30,-0.138
4.60,-0.100
5.10,-0.057
5.60,-0.034
6.60,-0.013
7.60,-0.006
9.60,-0.002